Conformers, computed (gas phase, atoms numbered as in the SMILES, hydrogens last, machine-learned potential, ±0.1 kcal/mol)

CP(C)[C@H]1C=C[C@H](Cc2ccccc2)C=C1

conformer,shape,relative energy (kcal/mol)
1,C1-P2-C4-C5 -73°; C6-C7-C8-C9 174°; C7-C8-C9-C10 -77°,0.00
2,C1-P2-C4-C5 -74°; C6-C7-C8-C9 61°; C7-C8-C9-C10 79°,0.11
3,C1-P2-C4-C5 -74°; C6-C7-C8-C9 -62°; C7-C8-C9-C10 90°,0.70
4,C1-P2-C4-C5 -50°; C6-C7-C8-C9 -60°; C7-C8-C9-C10 92°,0.71
5,C1-P2-C4-C5 69°; C6-C7-C8-C9 63°; C7-C8-C9-C10 75°,1.17

CC(=O)N[C@@H]1CCc2cccc(NC(=O)c3nnns3)c2N1

conformer,shape,relative energy (kcal/mol)
1,C1-C2-N4-C5 175°; C2-N4-C5-C6 -83°; C11-C12-N13-C14 22°; C12-N13-C14-O15 2°; N13-C14-C16-N17 0°,0.00
2,C1-C2-N4-C5 173°; C2-N4-C5-C6 71°; C11-C12-N13-C14 -10°; C12-N13-C14-O15 -2°; N13-C14-C16-N17 -1°; hydrogen bond N22-H···O3 2.12 Å,0.36
3,C1-C2-N4-C5 -171°; C2-N4-C5-C6 -76°; C11-C12-N13-C14 15°; C12-N13-C14-O15 3°; N13-C14-C16-N17 -1°,0.61
4,C1-C2-N4-C5 176°; C2-N4-C5-C6 -82°; C11-C12-N13-C14 -28°; C12-N13-C14-O15 -3°; N13-C14-C16-N17 1°,0.70
5,C1-C2-N4-C5 -168°; C2-N4-C5-C6 -73°; C11-C12-N13-C14 -9°; C12-N13-C14-O15 -2°; N13-C14-C16-N17 2°,2.15